Bonds broken and formed (computed, gas phase, 298.15 K, bond dissociation enthalpies in kcal/mol, ±0.5 kcal/mol)

Oc1cnco1 + ClCl (chlorine) -> Oc1ocnc1Cl + Cl (hydrogen chloride): ΔH -26.5 kcal/mol
  broken: C-H in Oc1cnco1 120.5, Cl-Cl in ClCl (chlorine) 57.8
  formed: C-Cl in Oc1ocnc1Cl 101.8, H-Cl in Cl (hydrogen chloride) 103.0

ONc1[nH]nnc1Cl + CCl (chloromethane) -> Cc1nn[nH]c1NO + ClCl (chlorine): ΔH 15.2 kcal/mol
  broken: C-Cl in ONc1[nH]nnc1Cl 101.5, C-Cl in CCl (chloromethane) 83.6
  formed: C-C in Cc1nn[nH]c1NO 112.1, Cl-Cl in ClCl (chlorine) 57.8

O=CC1CN1Cc1ccccc1 + BrBr (bromine) -> BrC1CN1Cc1ccccc1 + O=CBr: ΔH -6.0 kcal/mol
  broken: C-C in O=CC1CN1Cc1ccccc1 90.4, Br-Br in BrBr (bromine) 46.0
  formed: C-Br in BrC1CN1Cc1ccccc1 74.7, C-Br in O=CBr 67.7

ClC(Br)Cc1ccccc1 + BrBr (bromine) -> Br (hydrogen bromide) + ClC(Br)(Br)Cc1ccccc1: ΔH -4.8 kcal/mol
  broken: H-C in ClC(Br)Cc1ccccc1 95.5, Br-Br in BrBr (bromine) 46.0
  formed: H-Br in Br (hydrogen bromide) 87.2, C-Br in ClC(Br)(Br)Cc1ccccc1 59.1